Computed tautomeric equilibria (gas phase, 298.15 K, ±0.5 kcal/mol)

tautomer A,tautomer B,ΔH (A to B) (kcal/mol),ΔG (A to B) (kcal/mol),B at equilibrium (%)
CC(=O)c1cccc(NC(=O)CBr)c1,CC(=O)c1cccc(NC(O)=CBr)c1,23.1,23.4,<1
CC(=O)c1cccc(NC(=O)CBr)c1,C=C(O)c1cccc(NC(=O)CBr)c1,12.3,12.7,<1
CC(=O)c1cccc(NC(=O)CBr)c1,C=C(O)c1cccc(N=C(O)CBr)c1,24.6,25.5,<1
CC(=O)c1cccc(NC(=O)CBr)c1,C=C(O)c1cccc(NC(O)=CBr)c1,35.3,36.0,<1
CC(=O)Nc1ccc(S)cc1,CC(O)=NC1=CCC(=S)C=C1,34.3,35.6,<1
CC(=O)Nc1ccc(S)cc1,C=C(O)NC1=CCC(=S)C=C1,49.0,50.5,<1
CC(=O)Nc1ccc(S)cc1,CC(=O)NC1=CCC(=S)C=C1,24.8,25.3,<1
CC(=O)Nc1ccc(S)cc1,C=C(O)Nc1ccc(S)cc1,24.2,24.9,<1
CC(=O)OC1CCCC(F)N1,C=C(O)OC1CCCC(F)N1,26.8,28.1,<1
CS(=O)(=O)COc1cccc(S)c1,CS(=O)(=O)COC1=CC=CC(=S)C1,22.5,22.6,<1
CC(=O)c1cocc1N(C)C,C=C(O)c1cocc1N(C)C,9.8,10.6,<1
C#CCNS(=O)(=O)CC(=O)O,C#CCNS(=O)(=O)C=C(O)O,15.3,15.5,<1